Calculated geometry of CS(=O)(=O)[C@@H]1C[C@@H](C=O)N[C@@H]2[C@@H]1CCCCN[C@@H]2C#N, C13H21N3O3S (isolated molecules, Å, at the energy minimum):

Rotational constants (GHz): 0.423, 0.290, 0.199

41
C13H21N3O3S
C 0.0074 3.7054 -1.6917
S -0.6518 2.1480 -1.1661
O -1.9547 2.4176 -0.6293
O -0.5114 1.2248 -2.2612
C 0.4168 1.6372 0.1886
C 1.8990 1.7136 -0.1840
C 2.3108 0.5293 -1.0436
C 3.7810 0.5546 -1.3889
O 4.4867 1.5242 -1.2526
N 1.9943 -0.7536 -0.4316
C 0.5560 -0.8869 -0.1558
C 0.0633 0.2445 0.7707
C -1.3848 0.1299 1.2799
C -2.4245 -0.4210 0.2891
C -3.0253 -1.7477 0.7398
C -1.9911 -2.7987 1.1228
N -0.9288 -2.9456 0.1231
C 0.3661 -2.3287 0.3660
C 0.8201 -2.4114 1.7760
N 1.1676 -2.4347 2.8799
H -0.7479 4.0960 -2.3701
H 0.1122 4.3656 -0.8347
H 0.9485 3.5693 -2.2139
H 0.1908 2.3819 0.9559
H 2.4732 1.6812 0.7455
H 2.1601 2.6534 -0.6660
H 1.7755 0.5595 -1.9994
H 4.1729 -0.3950 -1.7909
H 2.4961 -0.8222 0.4519
H 0.0428 -0.8508 -1.1154
H 0.7073 0.1909 1.6581
H -1.3629 -0.5034 2.1681
H -1.6944 1.1145 1.6294
H -1.9841 -0.5543 -0.6981
H -3.2217 0.3062 0.1540
H -3.6528 -2.1403 -0.0620
H -3.6746 -1.5869 1.6050
H -1.5673 -2.5811 2.1077
H -2.4898 -3.7631 1.2189
H -0.7715 -3.9240 -0.0577
H 1.0909 -2.8981 -0.2174